Bond dissociation enthalpy by substituent (computed, isolated molecules, 298.15 K, ±0.6 kcal/mol)

substituent: molecule, product, bond dissociation enthalpy (kcal/mol)
ethyl: C=Cc1cc2ccc(CC)cc2o1, C=Cc1[c]c2ccc(CC)cc2o1 + [H], 120.1
isopropyl: C=Cc1cc2ccc(C(C)C)cc2o1, C=Cc1[c]c2ccc(C(C)C)cc2o1 + [H], 120.1
acetamido: C=Cc1cc2ccc(NC(C)=O)cc2o1, C=Cc1[c]c2ccc(NC(C)=O)cc2o1 + [H], 120.1
acetoxy: C=Cc1cc2ccc(OC(C)=O)cc2o1, C=Cc1[c]c2ccc(OC(C)=O)cc2o1 + [H], 120.3
carbamoyl: C=Cc1cc2ccc(C(N)=O)cc2o1, C=Cc1[c]c2ccc(C(N)=O)cc2o1 + [H], 120.4
acetyl: C=Cc1cc2ccc(C(C)=O)cc2o1, C=Cc1[c]c2ccc(C(C)=O)cc2o1 + [H], 120.4
methoxycarbonyl: C=Cc1cc2ccc(C(=O)OC)cc2o1, C=Cc1[c]c2ccc(C(=O)OC)cc2o1 + [H], 120.4
formyl: C=Cc1cc2ccc(C=O)cc2o1, C=Cc1[c]c2ccc(C=O)cc2o1 + [H], 120.5